## Geometry (calculated, isolated molecules, Å, at the energy minimum)

47
C17H24N6
H 0.59 -1.38 -4.71
H 0.06 2.25 -0.76
H -1.50 -0.39 -5.12
C -0.78 1.78 4.12
H -0.12 -3.85 -2.09
H -1.06 -2.86 -0.29
H 2.95 1.09 1.38
N -1.06 1.43 -2.29
C -0.11 -1.43 -3.88
C 0.10 1.38 -1.41
N 0.80 0.38 2.91
C -1.88 0.96 5.93
H 2.34 -0.04 -0.70
H -1.49 1.73 -4.29
C -1.20 -0.37 -4.06
H -2.60 1.13 6.73
C 0.20 0.12 -0.54
C -1.25 -0.30 5.83
H -1.22 -0.98 -1.65
N 0.57 -3.42 -1.49
H -1.46 2.35 -2.26
H -2.10 -0.63 -3.49
H 1.44 -0.57 -2.68
C 0.29 2.63 2.32
C 1.95 1.24 0.97
H 1.03 1.48 -1.99
H 0.19 1.29 -4.01
H 0.51 -2.38 0.32
H 2.25 -2.46 -1.85
H -1.48 -1.08 6.54
N -1.67 1.97 5.12
H -0.54 0.22 0.27
H 0.48 3.46 1.64
C 1.59 0.04 0.09
H 1.99 2.16 0.39
C 0.99 1.40 2.11
N 1.39 -2.63 -2.37
H 1.68 -0.85 0.71
C -0.85 1.07 -3.70
N -0.57 2.83 3.28
C -0.09 -2.47 -0.58
C -0.19 -1.13 -1.33
C -0.09 0.56 3.92
H -0.58 -2.42 -3.93
C -0.35 -0.51 4.82
C 0.69 -1.35 -2.58
H 0.17 -1.44 4.68
SMILES: c1cnc2ncc(CC[C@H]3CNCCC[C@@H]4NNC[C@@H]34)nc2c1

35
C14H15N3OS2
H -1.02 1.46 -2.34
S -0.38 3.88 -0.99
C 2.85 -2.67 -0.20
H -2.81 4.49 -1.01
H 0.77 1.06 0.86
H -0.32 -2.86 1.01
C 1.78 -0.42 -1.21
O -2.20 0.32 0.73
N 3.67 -1.89 -0.97
H 3.08 -5.46 1.44
H -0.85 -0.02 2.18
C 1.52 -2.30 0.03
C -2.99 1.31 0.07
H -2.41 3.21 -2.19
C -2.20 3.61 -1.20
N 3.40 -3.80 0.30
H -3.90 1.51 0.65
C -1.26 0.85 1.67
C 1.27 -4.28 1.33
H -2.16 3.12 0.84
C -0.67 2.17 -0.32
H 0.70 -4.96 1.95
H 0.14 2.51 1.65
H 3.77 -0.17 -2.07
H -0.76 0.17 -1.14
H -1.78 1.46 2.41
C 2.62 -4.57 1.04
C -0.12 1.67 1.00
C 3.15 -0.80 -1.46
C -0.46 1.17 -1.45
C 0.71 -3.14 0.83
C -2.14 2.56 -0.10
H -3.28 0.87 -0.89
N 0.98 -1.15 -0.49
S 1.27 1.09 -1.95
SMILES: c1cnc2ncc(SC[C@]34CCOC[C@@H]3CS4)nc2c1

20
C10H6N4
H -1.69 -3.38 -1.23
H -0.57 1.94 1.59
C 0.27 1.70 0.95
N 1.49 -0.86 -1.44
C 2.41 2.19 0.02
H 0.60 -2.59 -2.05
H 1.39 3.46 1.43
H -2.18 0.47 1.61
C 1.35 2.54 0.87
C -0.80 -0.44 0.18
N 2.45 1.09 -0.71
C 1.39 0.26 -0.64
N -2.82 -2.36 0.11
C -1.99 -0.36 0.94
C -1.73 -2.49 -0.62
C -0.67 -1.56 -0.63
C 0.51 -1.71 -1.42
N -2.94 -1.27 0.91
C 0.27 0.52 0.18
H 3.28 2.84 -0.05
SMILES: c1cnc2ncc3cnncc3c2c1

16
C8H6N2
C -1.14 1.29 1.70
C 1.40 -0.59 -1.89
C 1.03 0.54 -1.21
H 1.40 1.52 -1.49
H 0.06 2.51 0.41
N -1.17 -1.08 1.27
C -0.32 -0.87 0.23
H 2.08 -0.55 -2.73
C -0.29 1.52 0.66
N 0.05 -1.99 -0.45
H -2.23 -0.23 2.78
H 1.16 -2.73 -1.99
C 0.15 0.42 -0.11
C 0.88 -1.83 -1.46
H -1.51 2.10 2.32
C -1.55 -0.03 1.96
SMILES: c1cnc2ncccc2c1